Calculated isomers (gas phase, 298.15 K)

**C7H6ClNOS (±2 kJ/mol)**

| isomer | enthalpy above the lowest of these (kJ/mol) |
| --- | --- |
| O=C(CCl)/N=C/c1cccs1 | 0.0 |
| O=C(Cc1cccs1)/N=C\Cl | 5.4 |
| N#C[C@](O)(CCl)c1cccs1 | 12.8 |

**C8H7ClFN (±2 kJ/mol)**

| isomer | enthalpy above the lowest of these (kJ/mol) |
| --- | --- |
| N=C(CCl)c1ccc(F)cc1 | 0.0 |
| FC/N=C/c1ccc(Cl)cc1 | 9.5 |
| C=CNc1cc(Cl)ccc1F | 35.1 |

**C6H11NO3 (±1.9 kJ/mol)**

| isomer | enthalpy above the lowest of these (kJ/mol) |
| --- | --- |
| COC(=O)N1CC[C@H](O)C1 | 0.0 |
| COC(=O)[C@H]1CCN(O)C1 | 162.7 |

**C6H8O3S (±0.8 kJ/mol)**

| isomer | enthalpy above the lowest of these (kJ/mol) |
| --- | --- |
| C#CC/C(O)=C/S(C)(=O)=O | 0.0 |
| C#CC/C(O)=C\S(C)(=O)=O | 29.8 |

**C8H12ClF3O2S (±1 kJ/mol)**

| isomer | enthalpy above the lowest of these (kJ/mol) |
| --- | --- |
| CO[C@]1(Cl)CCS[C@H](C)[C@H]1OC(F)(F)F | 0.0 |
| CO[C@]1(Cl)CCS[C@H](C)[C@@H]1OC(F)(F)F | 0.9 |
| CO[C@]1(Cl)CCS[C@@H](C)[C@H]1OC(F)(F)F | 2.0 |
| CO[C@]1(Cl)CCS[C@@H](C)[C@@H]1OC(F)(F)F | 2.4 |

**C5H7BrN2O (±1.7 kJ/mol)**

| isomer | enthalpy above the lowest of these (kJ/mol) |
| --- | --- |
| CN(C)c1nc(Br)co1 | 0.0 |
| CNCc1cnc(Br)o1 | 19.4 |
| CN(C)c1cc(Br)no1 | 104.2 |
| CN(C)c1cc(Br)on1 | 113.1 |

**C6H11FO2 (±1.7 kJ/mol)**

| isomer | enthalpy above the lowest of these (kJ/mol) |
| --- | --- |
| CC(=O)O[C@H](C)CCF | 0.0 |
| COC(=O)C(C)(C)CF | 18.3 |
| COC(=O)C[C@H](C)CF | 19.3 |
| CC(=O)C[C@H](F)CCO | 48.4 |
| CC(=O)[C@H](F)CCCO | 59.5 |
| O=CC[C@H](CF)CCO | 85.8 |
| CC(=O)CCOCCF | 103.7 |
| C=C(C)COCOCF | 158.1 |

**C14H15NO (±1.1 kJ/mol)**

| isomer | enthalpy above the lowest of these (kJ/mol) |
| --- | --- |
| N#Cc1ccc(C/C(O)=C/C2CCC2)cc1 | 0.0 |
| N#Cc1ccc(C/C(O)=C\C2CCC2)cc1 | 3.9 |